## Tautomers (calculated, isolated molecules, 298.15 K, machine-learned potential, ±0.013 eV)

tautomer A,tautomer B,ΔH (A to B) (eV),ΔG (A to B) (eV)
Oc1nncs1,O=c1[nH]ncs1,-0.510,-0.517